Calculated conformers of CN(C)c1ccc2ccc([N+](=O)[O-])nc2c1 (isolated molecules, atoms numbered as in the SMILES, hydrogens last, ±0.4 kJ/mol):

conformer: shape | energy above the lowest (kJ/mol)
- 1: C1-N2-C4-C5 -21°; C9-C10-N11-O12 179° | 0.00
- 2: C1-N2-C4-C5 -44°; C9-C10-N11-O12 179° | 0.62